Reaction thermochemistry (calculated, gas phase, 298.15 K, from a machine-learned potential, ±3 kJ/mol):

reaction: type | ΔH (kJ/mol) | ΔG (kJ/mol)
- COCC(=O)C=CCCl + hydrogen bromide (Br) -> COCC(=O)C(Br)CCCl: addition of hydrogen bromide to the C=C bond | -67.6 | -21.2
- COCC(=O)C=CCCl + water (O) -> COCC(=O)C=CCO + hydrogen chloride (Cl): exchange of chlorine for hydroxyl | 21.7 | 21.7
- COCC(=O)C=CCSC + hydrogen chloride (Cl) -> COCC(=O)CC(Cl)CSC: addition of hydrogen chloride to the C=C bond | -56.7 | -11.1
- COCC(=O)C=CCSC + 1,3-butadiene (C=CC=C) -> COCC(=O)C1CC=CCC1CSC: Diels-Alder reaction with 1,3-butadiene | -158.7 | -92.0
- COCC(=O)C=CC[N+](=O)[O-] + hydrogen bromide (Br) -> COCC(=O)C(Br)CC[N+](=O)[O-]: addition of hydrogen bromide to the C=C bond | -69.2 | -22.5
- COCC(=O)C=CC[N+](=O)[O-] + hydrogen ([H][H]) -> COCC(O)C=CC[N+](=O)[O-]: hydrogenation of the C=O bond | -70.7 | -34.0
- COCC=CC(=O)CBr + chlorine (ClCl) -> COC(Cl)C=CC(=O)CBr + hydrogen chloride (Cl): chlorination of a saturated carbon | -135.6 | -131.6
- COCC=CC(=O)CBr + water (O) -> COCCC(O)C(=O)CBr: addition of water to the C=C bond | -52.6 | -1.7
- COCC=CC(=O)CC(C)(C)C + hydrogen cyanide (C#N) -> COCC=CC(O)(C#N)CC(C)(C)C: addition of hydrogen cyanide to the carbonyl group | -22.1 | 26.4
- COCC=CC(=O)CC(C)(C)C + hydrogen ([H][H]) -> COCC=CC(O)CC(C)(C)C: hydrogenation of the C=O bond | -44.6 | -8.1
- COCC=CC(=O)CC1CC1 + hydrogen ([H][H]) -> CCCCC(=O)C=CCOC: opening of the three-membered ring with hydrogen | -150.5 | -117.2
- COCC=CC(=O)CC1CC1 + chlorine (ClCl) -> COCC=CC(=O)C(Cl)C1CC1 + hydrogen chloride (Cl): chlorination of a saturated carbon | -119.5 | -116.2
- COCC=CC(=O)CCc1ccccc1 + methanol (CO) -> COCC=CC(O)(CCc1ccccc1)OC: addition of methanol to the carbonyl group | -24.0 | 34.6
- COCC=CC(=O)CCc1ccccc1 + water (O) -> COCCC(O)C(=O)CCc1ccccc1: addition of water to the C=C bond | -46.9 | 5.6
- COCC=CC(=O)CCl + methanol (CO) -> COCC=CC(O)(CCl)OC: addition of methanol to the carbonyl group | -38.9 | 17.6
- COCC=CC(=O)CCl + hydrogen cyanide (C#N) -> COCC=CC(O)(C#N)CCl: addition of hydrogen cyanide to the carbonyl group | -43.2 | 5.6
- COCC=CC(=O)CF + bromine (BrBr) -> COCC(Br)C(Br)C(=O)CF: addition of bromine to the C=C bond | -100.6 | -50.1
- COCC=CC(=O)CF + hydrogen chloride (Cl) -> COCCC(Cl)C(=O)CF: addition of hydrogen chloride to the C=C bond | -51.5 | -2.6
- COCC=CC(=O)CO + hydrogen ([H][H]) -> COCC=CC(O)CO: hydrogenation of the C=O bond | -47.1 | -11.3
- COCC=CC(=O)CO + methanol (CO) -> COCC=CC(O)(CO)OC: addition of methanol to the carbonyl group | -28.4 | 26.4
- COCC=CC(=O)CS + hydrogen ([H][H]) -> COCCCC(=O)CS: hydrogenation of the C=C bond | -120.4 | -80.3
- COCC=CC(=O)CS + chlorine (ClCl) -> O=C(C=CCOCCl)CS + hydrogen chloride (Cl): chlorination of a saturated carbon | -129.8 | -124.8
- COCC=CC(=O)C[N+](=O)[O-] + hydrogen cyanide (C#N) -> COCC=CC(O)(C#N)C[N+](=O)[O-]: addition of hydrogen cyanide to the carbonyl group | -39.0 | 11.4
- COCC=CC(=O)C[N+](=O)[O-] + water (O) -> COCC(O)CC(=O)C[N+](=O)[O-]: addition of water to the C=C bond | -49.7 | 0.9